**Enthalpies of isomers (computed, gas phase, 298.15 K)**

C3H6BBrO3 (±0.8 kJ/mol):

| isomer | enthalpy above the lowest of these (kJ/mol) |
| --- | --- |
| OB(O)/C=C/[C@H](O)Br | 0 |
| OB(O)/C=C\[C@H](O)Br | 5 |

C7H12N2 (±1.7 kJ/mol):

| isomer | enthalpy above the lowest of these (kJ/mol) |
| --- | --- |
| CC[C@](N)(C#N)C1CC1 | 0 |
| N#C[C@H](N)CC1CCC1 | 7 |
| C=CC(C=C)N/C=C\N | 101 |
| C=C/C=C/C=N/N(C)C | 133 |
| C#CC/C=C/N(C)CN | 164 |
| C#CC/C=N/CN(C)C | 181 |

C13H21NO4S (±3 kJ/mol):

| isomer | enthalpy above the lowest of these (kJ/mol) |
| --- | --- |
| O=C(N[C@]1(CO)CCO1)[C@H]1CSC[C@H]2COCC[C@H]21 | 0 |
| CO[C@]1(C=O)C[C@]23C[C@@H](CN)[C@@H](O)S[C@@H]2CO[C@@]31C | 84 |
| COC(=O)[C@]12CCC[C@H]1C[C@@H]([N+](=O)[O-])C[C@@H](SC)C2 | 143 |

C3H5FN2O (±1.4 kJ/mol):

| isomer | enthalpy above the lowest of these (kJ/mol) |
| --- | --- |
| N#CC[C@](N)(O)F | 0 |
| N=C(CF)C(N)=O | 9 |

C8H12O4 (±0.9 kJ/mol):

| isomer | enthalpy above the lowest of these (kJ/mol) |
| --- | --- |
| COCC(=O)/C=C/COC(C)=O | 0 |
| COCC(=O)/C=C\COC(C)=O | 3 |

C6H8O5S (±2 kJ/mol):

| isomer | enthalpy above the lowest of these (kJ/mol) |
| --- | --- |
| O=C(O)CCSC(=O)CC(=O)O | 0 |
| CSCC(=O)OC(=O)CC(=O)O | 48 |
| CC(=O)OCSC(=O)CC(=O)O | 49 |
| C[S@](=O)[C@@H]1COC(=O)[C@H]1C(=O)O | 116 |
| CS(=O)(=O)[C@H]1C(=O)OC[C@@H]1C=O | 165 |
| CC(=O)OCC(=C=O)S(C)(=O)=O | 204 |
| CS(=O)(=O)CC(=O)/C=C(\O)C=O | 210 |
| CC(=O)C(=O)CC(=O)S(C)(=O)=O | 213 |
| COC(=O)CC(=C=O)S(C)(=O)=O | 221 |
| CS(=O)(=O)C(=O)/C=C/[C@H](O)C=O | 281 |
| C#CCOC(=O)COS(C)(=O)=O | 324 |
| C#C[C@H](O)C(=O)OCS(C)(=O)=O | 354 |

C8H14N2O3 (±1 kJ/mol):

| isomer | enthalpy above the lowest of these (kJ/mol) |
| --- | --- |
| CC(=O)N[C@H]1C[C@@H](N(C)C)OC1=O | 0 |
| CC(=O)N[C@H]1C[C@H](N(C)C)OC1=O | 0 |

C13H11F3 (±1.1 kJ/mol):

| isomer | enthalpy above the lowest of these (kJ/mol) |
| --- | --- |
| CC#CC/C=C/c1ccc(C(F)(F)F)cc1 | 0 |
| CC#CC/C=C\c1ccc(C(F)(F)F)cc1 | 8 |